Geometry, computed (isolated molecules, Å, at the energy minimum)

**N#CCc1nccc(CC(=O)O)n1, C8H7N3O2**

20
N#CCc1nccc(CC(=O)O)n1
N -1.483 4.286 -0.315
C -1.191 3.406 -1.004
C -0.837 2.284 -1.875
C -0.872 0.976 -1.122
N -1.868 0.145 -1.410
C -1.880 -1.002 -0.722
C -0.926 -1.309 0.229
C 0.074 -0.365 0.448
C 1.160 -0.562 1.462
C 1.954 -1.829 1.267
O 1.696 -2.725 0.509
O 3.021 -1.846 2.088
N 0.105 0.780 -0.234
H 0.166 2.454 -2.265
H -1.542 2.240 -2.701
H -2.683 -1.690 -0.952
H -0.944 -2.246 0.763
H 1.836 0.289 1.439
H 0.736 -0.605 2.468
H 3.478 -2.681 1.927

Rotational constants (GHz): 1.651, 0.421, 0.359

**N#CCc1nccc(N)n1, C6H6N4**

16
N#CCc1nccc(N)n1
N -0.137 3.489 1.597
C -0.392 2.886 0.644
C -0.728 2.124 -0.559
C -0.529 0.641 -0.348
N -1.610 -0.120 -0.424
C -1.392 -1.433 -0.223
C -0.151 -1.958 0.043
C 0.918 -1.048 0.093
N 2.200 -1.451 0.306
N 0.724 0.255 -0.106
H -1.766 2.310 -0.823
H -0.085 2.466 -1.369
H -2.262 -2.074 -0.278
H -0.005 -3.016 0.200
H 2.359 -2.349 0.722
H 2.856 -0.723 0.526

Rotational constants (GHz): 2.449, 0.978, 0.762